Torsional profiles, computed (gas phase, the rest relaxed at each angle, atoms numbered as in the SMILES, hydrogens last, from a machine-learned potential, ±0.004 eV)

BrC/C=C/c1ccco1

C3-C4-C5-C6 angle (degrees)	relative energy (eV)
0	0.054
30	0.074
60	0.159
90	0.261
120	0.200
150	0.055
180	0.000
210	0.055
240	0.200
270	0.261
300	0.159
330	0.074

C(#CC1CCC1)Cc1cccs1

C1-C7-C8-C9 angle (degrees)	relative energy (eV)
0	0.000
30	0.016
60	0.045
90	0.034
120	0.017
150	0.012
180	0.016
210	0.012
240	0.017
270	0.034
300	0.045
330	0.016

FCc1ccc(C(F)(F)F)cc1

C5-C6-C7-F8 angle (degrees)	relative energy (eV)
0	0.003
30	0.001
60	0.000
90	0.001
120	0.003
150	0.001
180	0.000
210	0.001
240	0.003
270	0.001
300	0.000
330	0.001